Reaction enthalpies from bond strengths, computed (isolated molecules, 298.15 K, bond dissociation enthalpies in kJ/mol, from a machine-learned potential, ±2 kJ/mol)

Cn1ncc(Cl)n1 + hydrogen chloride, Cl → chlorine, ClCl + Cn1nccn1
Broken: Cl-C in Cn1ncc(Cl)n1 420.8, Cl-H in hydrogen chloride, Cl 431.1
Formed: Cl-Cl in chlorine, ClCl 242.0, C-H in Cn1nccn1 500.9
ΔH = 851.9 - 742.9 = 109.0 kJ/mol

Cn1nccn1 + chloromethane, CCl → methane, C + Cn1ncc(Cl)n1
Broken: H-C in Cn1nccn1 500.9, C-Cl in chloromethane, CCl 349.7
Formed: H-C in methane, C 438.0, C-Cl in Cn1ncc(Cl)n1 420.8
ΔH = 850.6 - 858.8 = -8.2 kJ/mol

Cn1ncnc1C=O + chloromethane, CCl → acetaldehyde, CC=O + Cn1ncnc1Cl
Broken: C-C in Cn1ncnc1C=O 434.7, C-Cl in chloromethane, CCl 349.7
Formed: C-C in acetaldehyde, CC=O 353.0, C-Cl in Cn1ncnc1Cl 417.6
ΔH = 784.4 - 770.6 = 13.8 kJ/mol

Cn1ncnc1[N+](=O)[O-] + methane, C → ethane, CC + O=[N+]([O-])c1ncn[nH]1
Broken: C-N in Cn1ncnc1[N+](=O)[O-] 416.4, C-H in methane, C 438.0
Formed: C-C in ethane, CC 376.5, N-H in O=[N+]([O-])c1ncn[nH]1 476.0
ΔH = 854.4 - 852.5 = 1.9 kJ/mol

Cn1ncnn1 + hydrogen bromide, Br → bromomethane, CBr + c1nn[nH]n1
Broken: C-N in Cn1ncnn1 425.7, Br-H in hydrogen bromide, Br 364.7
Formed: C-Br in bromomethane, CBr 293.5, N-H in c1nn[nH]n1 474.1
ΔH = 790.4 - 767.6 = 22.8 kJ/mol

Cn1nnc(C#N)n1 + hydrogen sulfide, S → methanethiol, CS + N#Cc1nn[nH]n1
Broken: C-N in Cn1nnc(C#N)n1 430.9, S-H in hydrogen sulfide, S 380.5
Formed: C-S in methanethiol, CS 311.1, N-H in N#Cc1nn[nH]n1 474.9
ΔH = 811.4 - 786.0 = 25.4 kJ/mol